**Bonds broken and formed, computed (isolated molecules, 298.15 K, bond dissociation enthalpies in kcal/mol, ±0.5 kcal/mol)**

CC(=O)CC(=O)Nc1cccc(OC(C)=O)c1 + N → CC(=O)Oc1cccc(NC(=O)CC(N)=O)c1 + C; broken C-C in CC(=O)CC(=O)Nc1cccc(OC(C)=O)c1 86.7, N-H in N 107.2; formed C-N in CC(=O)Oc1cccc(NC(=O)CC(N)=O)c1 102.0, C-H in C 104.7; ΔH 193.9 - 206.7 = -12.8 kcal/mol

CC#CC1CC1OC(F)(F)F + C → COC(F)(F)F + CC#CC1CC1; broken O-C in CC#CC1CC1OC(F)(F)F 106.5, C-H in C 104.7; formed O-C in COC(F)(F)F 97.3, C-H in CC#CC1CC1 108.9; ΔH 211.2 - 206.2 = 5.0 kcal/mol

CC=CF + CCl → C + FC=CCCl; broken H-C in CC=CF 87.5, C-Cl in CCl 83.6; formed H-C in C 104.7, C-Cl in FC=CCCl 68.7; ΔH 171.1 - 173.4 = -2.3 kcal/mol

C=CCCCS(C)=O + S → C=CS + CCCS(C)=O; broken C-C in C=CCCCS(C)=O 100.9, S-H in S 90.9; formed C-S in C=CS 86.2, C-H in CCCS(C)=O 101.5; ΔH 191.8 - 187.7 = 4.1 kcal/mol